**Calculated bonds broken and formed (gas phase, 298.15 K, bond dissociation enthalpies in kcal/mol, machine-learned potential, ±0.5 kcal/mol)**

CCN1CCN(O)CC1 + Br (hydrogen bromide) -> CC(Br)N1CCN(O)CC1 + [H][H] (hydrogen); broken C-H in CCN1CCN(O)CC1 92.4, Br-H in Br (hydrogen bromide) 87.2; formed C-Br in CC(Br)N1CCN(O)CC1 70.3, H-H in [H][H] (hydrogen) 104.1; ΔH 179.6 - 174.4 = 5.2 kcal/mol

Oc1nc(Br)c[nH]1 + N (ammonia) -> NO (hydroxylamine) + Brc1c[nH]cn1; broken O-C in Oc1nc(Br)c[nH]1 119.9, N-H in N (ammonia) 107.2; formed O-N in NO (hydroxylamine) 63.6, C-H in Brc1c[nH]cn1 117.5; ΔH 227.1 - 181.1 = 46.0 kcal/mol